Conformers (calculated, isolated molecules, atoms numbered as in the SMILES, hydrogens last, machine-learned potential, ±0.004 eV):

C#C[C@H](N)C(=O)NCCl

conformer: shape | relative energy (eV)
1: C2-C3-N4-H12 157°; C2-C3-C5-O6 -85°; C3-C5-N7-C8 175°; C5-N7-C8-Cl9 -91° | 0.000
2: C2-C3-N4-H12 74°; C2-C3-C5-O6 -33°; C3-C5-N7-C8 -175°; C5-N7-C8-Cl9 92°; hydrogen bond N7-H···N4 2.14 Å | 0.005
3: C2-C3-N4-H12 -52°; C2-C3-C5-O6 156°; C3-C5-N7-C8 177°; C5-N7-C8-Cl9 -89° | 0.008
4: C2-C3-N4-H12 -84°; C2-C3-C5-O6 106°; C3-C5-N7-C8 -10°; C5-N7-C8-Cl9 -79° | 0.133

CCCC(=O)CNC(C)=O

1: C1-C2-C3-C4 -69°; C2-C3-C4-O5 -19°; C3-C4-C6-N7 174°; C4-C6-N7-C8 -179°; C6-N7-C8-C9 -178° | 0.000
2: C1-C2-C3-C4 180°; C2-C3-C4-O5 0°; C3-C4-C6-N7 -180°; C4-C6-N7-C8 -179°; C6-N7-C8-C9 180° | 0.004
3: C1-C2-C3-C4 179°; C2-C3-C4-O5 81°; C3-C4-C6-N7 174°; C4-C6-N7-C8 -172°; C6-N7-C8-C9 178° | 0.025
4: C1-C2-C3-C4 57°; C2-C3-C4-O5 -117°; C3-C4-C6-N7 179°; C4-C6-N7-C8 179°; C6-N7-C8-C9 -180° | 0.034
5: C1-C2-C3-C4 -70°; C2-C3-C4-O5 -18°; C3-C4-C6-N7 164°; C4-C6-N7-C8 -78°; C6-N7-C8-C9 167° | 0.057

C#Cc1cc(NC(C)=O)cc(C(C)(C)C)c1

1: C4-C5-N6-C7 -178°; C5-N6-C7-C8 177°; C10-C11-C12-C13 180° | 0.000
2: C4-C5-N6-C7 -2°; C5-N6-C7-C8 -178°; C10-C11-C12-C13 -1° | 0.031
3: C4-C5-N6-C7 -136°; C5-N6-C7-C8 0°; C10-C11-C12-C13 179° | 0.117
4: C4-C5-N6-C7 -50°; C5-N6-C7-C8 4°; C10-C11-C12-C13 -60° | 0.123
5: C4-C5-N6-C7 -1°; C5-N6-C7-C8 -1°; C10-C11-C12-C13 0° | 0.170

O=Cc1ccc(S)nn1

1: O1-C2-C3-C4 1°; C5-C6-S7-H13 -179° | 0.000
2: O1-C2-C3-C4 1°; C5-C6-S7-H13 0° | 0.066
3: O1-C2-C3-C4 -180°; C5-C6-S7-H13 -180° | 0.247

CCC[C@](N)(C#N)c1ccc(C)cc1

1: C1-C2-C3-C4 -179°; C2-C3-C4-N5 -180°; C3-C4-N5-H22 -179°; C3-C4-C8-C9 -71° | 0.000
2: C1-C2-C3-C4 176°; C2-C3-C4-N5 60°; C3-C4-N5-H22 178°; C3-C4-C8-C9 -82° | 0.020
3: C1-C2-C3-C4 178°; C2-C3-C4-N5 -63°; C3-C4-N5-H22 -59°; C3-C4-C8-C9 -98° | 0.045
4: C1-C2-C3-C4 90°; C2-C3-C4-N5 -179°; C3-C4-N5-H22 -60°; C3-C4-C8-C9 -73° | 0.066
5: C1-C2-C3-C4 -67°; C2-C3-C4-N5 -168°; C3-C4-N5-H22 -59°; C3-C4-C8-C9 -69° | 0.075

NC(=O)[C@H]1CC[C@H](OC(F)(F)F)C1=O

1: H15-N1-C2-O3 -9°; N1-C2-C4-C5 -171°; C6-C7-O8-C9 133°; C7-O8-C9-F10 178°; hydrogen bond N1-H···O14 2.15 Å | 0.000
2: H15-N1-C2-O3 -161°; N1-C2-C4-C5 -176°; C6-C7-O8-C9 171°; C7-O8-C9-F10 -170°; hydrogen bond N1-H···O14 2.17 Å | 0.047
3: H15-N1-C2-O3 -9°; N1-C2-C4-C5 -170°; C6-C7-O8-C9 -47°; C7-O8-C9-F10 -41°; hydrogen bond N1-H···O14 2.12 Å | 0.056
4: H15-N1-C2-O3 -9°; N1-C2-C4-C5 -171°; C6-C7-O8-C9 169°; C7-O8-C9-F10 -19°; hydrogen bond N1-H···O14 2.15 Å | 0.081